Geometry of Cc1n[nH]c2c1[C@H]([C@@H](O)C1CCC1)C[C@H](S(C)(=O)=O)C2, C14H22N2O3S (calculated, gas phase, Å, at the energy minimum)

Rotational constants (GHz): 0.410, 0.236, 0.178

42
Cc1n[nH]c2c1[C@H]([C@@H](O)C1CCC1)C[C@H](S(C)(=O)=O)C2
C -3.41 1.00 1.28
C -2.25 1.69 0.65
N -2.14 3.01 0.77
N -1.01 3.32 0.09
C -0.41 2.24 -0.45
C -1.18 1.15 -0.11
C -0.84 -0.23 -0.57
C -1.07 -1.30 0.51
O -0.72 -2.54 -0.10
C -0.33 -1.06 1.82
C 1.18 -1.37 1.96
C 0.89 -1.89 3.39
C -0.59 -2.05 2.98
C 0.60 -0.26 -1.09
C 0.87 0.91 -2.03
S 2.48 0.80 -2.79
C 2.39 -0.62 -3.83
O 2.64 1.95 -3.64
O 3.45 0.54 -1.76
C 0.83 2.25 -1.28
H -4.11 1.74 1.67
H -3.10 0.36 2.10
H -3.94 0.38 0.56
H -0.73 4.29 0.03
H -1.50 -0.51 -1.40
H -2.14 -1.31 0.74
H -0.95 -3.25 0.51
H -0.53 -0.05 2.16
H 1.47 -2.18 1.29
H 1.89 -0.55 1.86
H 1.42 -2.78 3.72
H 1.01 -1.10 4.12
H -0.78 -3.06 2.61
H -1.36 -1.79 3.70
H 1.31 -0.20 -0.27
H 0.77 -1.21 -1.59
H 0.16 0.93 -2.86
H 3.35 -0.66 -4.34
H 1.59 -0.49 -4.55
H 2.25 -1.51 -3.23
H 1.71 2.34 -0.65
H 0.84 3.08 -1.98